**Bonds broken and formed (calculated, gas phase, 298.15 K, bond dissociation enthalpies in kJ/mol, ±2 kJ/mol)**

COCOS(=O)(=O)OC + [H][H] -> C + COCOS(=O)(=O)O: ΔH -102 kJ/mol
  broken: C-O in COCOS(=O)(=O)OC 365, H-H in [H][H] 435
  formed: C-H in C 438, O-H in COCOS(=O)(=O)O 464

NCCc1ccccc1 + N -> NCCc1ccc(N)cc1 + [H][H]: ΔH 52 kJ/mol
  broken: C-H in NCCc1ccccc1 472, N-H in N 449
  formed: C-N in NCCc1ccc(N)cc1 434, H-H in [H][H] 435